A distorted molecule, calculated forces (kJ/mol/nm, ±9) and positions (nm). Atoms in the order of the SMILES, hydrogens last

**O=C(O)C[C@@H]1N[C@@H]1S**

Energy above the relaxed shape: 476.9 kJ/mol

Forces:
O1 -639 335 -976
C2 2650 -1789 -5848
O3 -4582 -4531 8973
C4 -2603 2929 -400
C5 6664 -5611 1944
N6 8667 7062 -286
C7 -6638 -6663 -7649
S8 -621 5701 721
H9 2400 4237 -1348
H10 1737 -1399 533
H11 -432 396 -435
H12 -2418 3190 531
H13 -2906 65 2400
H14 470 943 2654
H15 -1748 -4864 -818

Positions:
O1 -0.0471 -0.1958 0.0400
C2 -0.0382 -0.1070 0.1230
O3 -0.0632 -0.1258 0.2397
C4 0.0393 0.0167 0.1064
C5 0.0765 0.0388 -0.0344
N6 0.0691 0.1685 -0.0897
C7 0.0080 0.0725 -0.1480
S8 -0.1627 0.0956 -0.1231
H9 -0.1174 -0.2282 0.2592
H10 -0.0400 0.1034 0.1222
H11 0.1228 0.0157 0.1783
H12 0.1761 -0.0548 -0.0616
H13 0.1644 0.1868 -0.1529
H14 0.0222 0.0289 -0.2591
H15 -0.2191 -0.0091 -0.1381